Isomers, computed (gas phase, 298.15 K)

C10H15N (±0.9 kJ/mol):

isomer: enthalpy above the lowest of these (kJ/mol)
CC(C)/C(=C\CC#N)C1CC1: 2.7
CC(C)/C(=C/CC#N)C1CC1: 0.0

C6H12N2 (±1.5 kJ/mol):

C[C@H](CN)CCC#N: 1.2
C/N=C(\N)CC1CC1: 81.3
CC(C)C[C@H](N)C#N: 0.0
C=C/C(CCN)=N\C: 100.7
CCC[C@H](C#N)CN: 0.6
C=CC/C(CN)=N\C: 107.4
C#C[C@H](CN)CCN: 167.2
C#CCC(CN)CN: 167.7

C5H12O3 (±1.5 kJ/mol):

C[C@H](O)[C@@H](O)CCO: 36.9
COO[C@H](C)CCO: 313.3
CO[C@](C)(O)CCO: 46.7
CCC(O)(O)CCO: 0.0
COC[C@](C)(O)OC: 96.1

C13H14O (±3 kJ/mol):

C#CC[C@H](CC(C)=O)c1ccccc1: 73.8
C=C(C)CC(=O)/C=C/c1ccccc1: 4.7
c1ccc(C[C@H]2[C@H]3[C@@H]2[C@@H]3[C@H]2CO2)cc1: 248.7
CCc1ccc2cc(C3CC3)oc2c1: 0.0
C#CCc1cccc(CCC(C)=O)c1: 71.9
O=Cc1ccc(C2CC2)cc1C1CC1: 92.8

C18H21ClN2O2 (±1.4 kJ/mol):

Cl[C@H]1COCN(COCc2ccccc2)[C@@H]1Cc1cccnc1: 0.0
Cl[C@H]1COCN(COCc2ccccc2)[C@H]1Cc1cccnc1: 7.0

C9H13NO3S (±1 kJ/mol):

O=C(O)[C@H]1OCC[C@]23SCN[C@@H]2C[C@@H]13: 236.9
O=C(O)[C@H]1OCC[C@]23SCN[C@H]2C[C@@H]13: 10.3
O=C(O)[C@H]1OCC[C@]23SCN[C@@H]2C[C@H]13: 68.5
O=C(O)[C@H]1OCC[C@@]23SCN[C@@H]2C[C@H]13: 0.0

C11H13NO3 (±1 kJ/mol):

O=C(COc1ccccc1)/N=C/CCO: 0.0
O=C(COc1ccccc1)/N=C\CCO: 9.9

C9H11NO5S2 (±3 kJ/mol):

CS(=O)(=O)c1cccc(S(=O)(=O)NCC=O)c1: 11.3
CS(=O)(=O)CNS(=O)(=O)c1cccc(C=O)c1: 0.0